# Electron affinities of radicals, computed (gas phase, 298.15 K, ±0.02 eV)

radical	anion	electron affinity (eV)
CCC(C)=CC[NH]	CCC(C)=CC[NH-]	0.832
N#CC1CN([O])CCO1	N#CC1CN([O-])CCO1	1.321
N#C[CH]C[SiH2]C1CC1	N#C[CH-]C[SiH2]C1CC1	1.471
N#C[C]1CN(O)CCO1	N#C[C-]1CN(O)CCO1	1.496
CC(C)(C)[C](N)C(=O)NC[N+](=O)[O-]	CC(C)(C)[C-](N)C(=O)NC[N+](=O)[O-]	1.555
COc1ccc(CC(O)=C[CH]C(=O)O)cc1	COc1ccc(CC(O)=C[CH-]C(=O)O)cc1	1.731
[CH2]C(=O)NCC=Cc1cccc([N+](=O)[O-])c1	[CH2-]C(=O)NCC=Cc1cccc([N+](=O)[O-])c1	1.949
N#CCC=CC(=O)[CH]O	N#CCC=CC(=O)[CH-]O	2.132
N#CCC=CC(=O)C[O]	N#CCC=CC(=O)C[O-]	2.707
N#C[CH]C=CC(=O)CO	N#C[CH-]C=CC(=O)CO	2.937
COc1ccc(CC([O])=CCC(=O)O)cc1	COc1ccc(CC([O-])=CCC(=O)O)cc1	2.957
CSC1=CC=C([N+](=O)[O-])[N]1	CSc1ccc([N+](=O)[O-])[n-]1	3.140
CC(=O)[N]CC=Cc1cccc([N+](=O)[O-])c1	CC(=O)[N-]CC=Cc1cccc([N+](=O)[O-])c1	3.216
CC(C)(C)C(N)C(=O)[N]C[N+](=O)[O-]	CC(C)(C)C(N)C(=O)[N-]C[N+](=O)[O-]	3.760